**Conformers, computed (isolated molecules, atoms numbered as in the SMILES, hydrogens last, machine-learned potential, ±0.1 kcal/mol)**

C=C[C@@H](C[C@H](C=C)OC(C)=O)OC(C)=O:

{"conformer": "1", "shape": "C1-C2-C3-C4 118°; C2-C3-C4-C5 172°; C3-C4-C5-C6 176°; C4-C5-C6-C7 -121°; C4-C5-O8-C9 -127°", "delta_e_kcal_per_mol": 0.00}
{"conformer": "2", "shape": "C1-C2-C3-C4 -121°; C2-C3-C4-C5 176°; C3-C4-C5-C6 175°; C4-C5-C6-C7 -121°; C4-C5-O8-C9 -128°", "delta_e_kcal_per_mol": 0.01}
{"conformer": "3", "shape": "C1-C2-C3-C4 121°; C2-C3-C4-C5 -64°; C3-C4-C5-C6 -76°; C4-C5-C6-C7 0°; C4-C5-O8-C9 -81°", "delta_e_kcal_per_mol": 2.49}
{"conformer": "4", "shape": "C1-C2-C3-C4 121°; C2-C3-C4-C5 -168°; C3-C4-C5-C6 -69°; C4-C5-C6-C7 123°; C4-C5-O8-C9 -83°", "delta_e_kcal_per_mol": 3.15}
{"conformer": "5", "shape": "C1-C2-C3-C4 122°; C2-C3-C4-C5 -60°; C3-C4-C5-C6 -64°; C4-C5-C6-C7 -116°; C4-C5-O8-C9 -83°", "delta_e_kcal_per_mol": 3.46}

C=C[C@H](C[C@H](C=C)OC(C)=O)OC(C)=O:

{"conformer": "1", "shape": "C1-C2-C3-C4 -106°; C2-C3-C4-C5 82°; C3-C4-C5-C6 -168°; C4-C5-C6-C7 117°; C4-C5-O8-C9 -102°", "delta_e_kcal_per_mol": 0.00}
{"conformer": "2", "shape": "C1-C2-C3-C4 120°; C2-C3-C4-C5 -177°; C3-C4-C5-C6 91°; C4-C5-C6-C7 119°; C4-C5-O8-C9 -72°", "delta_e_kcal_per_mol": 0.84}
{"conformer": "3", "shape": "C1-C2-C3-C4 -118°; C2-C3-C4-C5 165°; C3-C4-C5-C6 -85°; C4-C5-C6-C7 6°; C4-C5-O8-C9 -84°", "delta_e_kcal_per_mol": 1.68}
{"conformer": "4", "shape": "C1-C2-C3-C4 -4°; C2-C3-C4-C5 -90°; C3-C4-C5-C6 175°; C4-C5-C6-C7 8°; C4-C5-O8-C9 -127°", "delta_e_kcal_per_mol": 2.47}
{"conformer": "5", "shape": "C1-C2-C3-C4 -123°; C2-C3-C4-C5 77°; C3-C4-C5-C6 -73°; C4-C5-C6-C7 138°; C4-C5-O8-C9 -153°", "delta_e_kcal_per_mol": 2.92}